**Isomers, calculated (gas phase, 298.15 K, machine-learned potential, ±0.01 eV)**

C12H18BrClFN3OS

isomer,relative enthalpy (eV)
CCCN1CN(C)[C@]2(NC(=O)[C@H]3C[C@@H]3F)S[C@](Cl)(Br)[C@H]12,0.000
CCCN1CN(C)[C@]2(NC(=O)[C@H]3C[C@@H]3F)S[C@@](Cl)(Br)[C@H]12,0.054
CCCN1CN(C)[C@]2(NC(=O)[C@H]3C[C@H]3F)S[C@@](Cl)(Br)[C@H]12,0.122

C5H10F2N2O

isomer,relative enthalpy (eV)
N[C@H]1OCNC[C@H]1C(F)F,0.092
N[C@H]1OCNC[C@@H]1C(F)F,0.000

C12H11F

isomer,relative enthalpy (eV)
F[C@@H]1C=C[C@@H](c2ccccc2)C=C1,0.005
F[C@@H]1C=C[C@H](c2ccccc2)C=C1,0.000

C9H8F3NO2

isomer,relative enthalpy (eV)
O/N=C(/Cc1ccccc1)OC(F)(F)F,0.047
O/N=C(\Cc1ccccc1)OC(F)(F)F,0.000